## Reaction enthalpies from bond strengths (computed, isolated molecules, 298.15 K, bond dissociation enthalpies in kcal/mol, from a machine-learned potential, ±0.5 kcal/mol)

CON1C=CC=CC1 + chlorine (ClCl) → CON1C=CC=CC1Cl + hydrogen chloride (Cl)
Broken: C-H in CON1C=CC=CC1 69.8, Cl-Cl in chlorine (ClCl) 57.8
Formed: C-Cl in CON1C=CC=CC1Cl 60.5, H-Cl in hydrogen chloride (Cl) 103.0
ΔH = 127.6 - 163.5 = -35.9 kcal/mol